**Electron affinities of radicals (computed, gas phase, 298.15 K, ±2 kJ/mol)**

| radical | anion | electron affinity (kJ/mol) |
| --- | --- | --- |
| COC1[CH]C(=O)N(C(C)=O)C1 | COC1[CH-]C(=O)N(C(C)=O)C1 | 246 |
| [CH2]C(=O)N1CC(OC)CC1=O | [CH2-]C(=O)N1CC(OC)CC1=O | 197 |
| COC1[CH]C(=O)N(C(C)C)C1 | COC1[CH-]C(=O)N(C(C)C)C1 | 184 |
| COC1[CH]C(=O)N(C(F)(F)F)C1 | COC1[CH-]C(=O)N(C(F)(F)F)C1 | 247 |
| COC1[CH]C(=O)N(C2CC2)C1 | COC1[CH-]C(=O)N(C2CC2)C1 | 190 |